Electron affinities of radicals, calculated (gas phase, 298.15 K, ±1.8 kJ/mol):

radical	anion	electron affinity (kJ/mol)
CC(C)(Br)CC[NH]	CC(C)(Br)CC[NH-]	113.1
[S]C1CCCC1	[S-]C1CCCC1	201.2
CSC1=C(C(N)=O)[N]N=N1	CSc1nn[n-]c1C(N)=O	333.8
CSc1nn[nH]c1C([NH])=O	CSc1nn[nH]c1C([NH-])=O	350.9
[SiH3]C1C=C[N]C=C1	[SiH3]C1C=C[N-]C=C1	128.4